**Geometry and vibrations, calculated (isolated molecules, Å, at the energy minimum)**

N=C(CC(F)F)c1ccccc1, C9H9F2N

21
C9H9F2N
N -1.8892 -1.4335 0.3023
C -0.7810 -0.9800 -0.1418
C -0.3196 -1.5170 -1.4786
C -1.2537 -1.0914 -2.5804
F -0.8690 -1.6538 -3.7552
F -1.1839 0.2606 -2.7517
C 0.0572 0.0261 0.5590
C 0.7546 1.0033 -0.1539
C 1.4979 1.9653 0.5193
C 1.5728 1.9470 1.9072
C 0.8943 0.9664 2.6236
C 0.1374 0.0150 1.9534
H -2.1329 -0.9857 1.1845
H 0.6871 -1.1948 -1.7343
H -0.3389 -2.6043 -1.4337
H -2.2914 -1.3530 -2.3880
H 0.6912 1.0321 -1.2324
H 2.0188 2.7280 -0.0416
H 2.1612 2.6886 2.4280
H 0.9614 0.9385 3.7017
H -0.3742 -0.7573 2.5125

Harmonic vibrations (cm^-1): 41, 59, 68, 127, 178, 214, 302, 381, 394, 411, 458, 513, 563, 592, 625, 680, 709, 766, 798, 862, 892, 931, 952, 994, 1008, 1012, 1018, 1050, 1076, 1109, 1111, 1151, 1176, 1205, 1216, 1238, 1300, 1319, 1359, 1396, 1410, 1432, 1478, 1485, 1534, 1625, 1651, 1670, 3085, 3125, 3147, 3178, 3188, 3197, 3205, 3213, 3455
Zero-point energy: 103.4 kcal/mol
Entropy at 298.15 K (vibrations below 60 cm^-1 counted as 60): 428.7 J/(mol K)
Rotational constants (GHz): 2.048, 0.516, 0.441

CC[C@H]1CCC[C@H](Cc2ccccc2)C1, C15H22

37
C15H22
C -0.3660 1.9334 -2.4881
C -1.4280 0.8463 -2.3839
C -1.4082 0.0781 -1.0653
C -2.6122 -0.8554 -0.9613
C -2.6158 -1.6431 0.3443
C -1.3155 -2.4234 0.5169
C -0.0792 -1.5281 0.4111
C 0.0757 -0.6333 1.6525
C 1.3173 0.2140 1.6052
C 2.5751 -0.3653 1.7836
C 3.7329 0.3975 1.6906
C 3.6516 1.7596 1.4169
C 2.4058 2.3498 1.2422
C 1.2499 1.5802 1.3369
C -0.1203 -0.7266 -0.8923
H 0.6411 1.5202 -2.4625
H -0.4701 2.4923 -3.4173
H -0.4541 2.6402 -1.6617
H -2.4159 1.2978 -2.5071
H -1.3110 0.1335 -3.2061
H -1.4774 0.8126 -0.2528
H -3.5364 -0.2818 -1.0619
H -2.5809 -1.5553 -1.8044
H -3.4635 -2.3301 0.3668
H -2.7538 -0.9544 1.1820
H -1.2604 -3.1843 -0.2674
H -1.3123 -2.9525 1.4728
H 0.8058 -2.1711 0.3774
H -0.7952 0.0131 1.7671
H 0.1065 -1.2787 2.5342
H 2.6457 -1.4243 1.9995
H 4.6976 -0.0687 1.8354
H 4.5510 2.3543 1.3449
H 2.3318 3.4079 1.0333
H 0.2820 2.0457 1.1984
H -0.0458 -1.4258 -1.7331
H 0.7522 -0.0741 -0.9465

Harmonic vibrations (cm^-1): 23, 42, 60, 92, 111, 144, 203, 227, 249, 260, 330, 349, 377, 382, 411, 441, 464, 478, 506, 588, 627, 633, 711, 747, 768, 802, 828, 836, 857, 861, 882, 898, 924, 936, 950, 986, 991, 1003, 1008, 1019, 1034, 1050, 1062, 1070, 1093, 1096, 1127, 1142, 1150, 1171, 1174, 1198, 1213, 1224, 1234, 1274, 1290, 1294, 1315, 1321, 1334, 1347, 1359, 1366, 1376, 1380, 1384, 1395, 1403, 1410, 1418, 1483, 1485, 1486, 1494, 1497, 1499, 1506, 1508, 1514, 1532, 1632, 1653, 2989, 3002, 3007, 3012, 3016, 3026, 3028, 3033, 3035, 3052, 3061, 3064, 3075, 3081, 3089, 3106, 3119, 3166, 3167, 3184, 3193, 3206
Zero-point energy: 211.2 kcal/mol
Entropy at 298.15 K (vibrations below 60 cm^-1 counted as 60): 494.9 J/(mol K)
Rotational constants (GHz): 0.916, 0.405, 0.312

NCc1ccc2cc[nH]c2c1S(N)(=O)=O, C9H11N3O2S

26
C9H11N3O2S
N -0.1435 -1.2046 -2.8291
C 0.8175 -0.1843 -2.3679
C 0.3689 0.4281 -1.0630
C -0.1364 1.7394 -1.1033
C -0.5949 2.3991 0.0235
C -0.5521 1.7423 1.2527
C -0.9169 2.1055 2.5877
C -0.6280 1.0297 3.3773
N -0.1109 0.0131 2.6123
C -0.0461 0.4180 1.3083
C 0.4133 -0.2494 0.1625
S 0.9772 -1.9229 0.2971
N -0.1685 -2.8537 -0.3847
O 2.1539 -2.0684 -0.4920
O 0.9946 -2.2548 1.6913
H -1.0193 -0.7570 -3.0709
H 0.2048 -1.6392 -3.6745
H 1.7789 -0.6739 -2.2441
H 0.9372 0.6255 -3.0914
H -0.1555 2.2458 -2.0594
H -0.9748 3.4087 -0.0499
H -1.3345 3.0411 2.9146
H -0.7494 0.9001 4.4383
H 0.2317 -0.8800 2.9230
H -0.3428 -2.5271 -1.3418
H -1.0044 -2.8809 0.1833

Harmonic vibrations (cm^-1): 62, 77, 97, 185, 209, 220, 242, 262, 298, 307, 323, 363, 407, 426, 481, 495, 511, 530, 551, 585, 603, 646, 659, 671, 743, 771, 795, 806, 834, 880, 891, 900, 915, 940, 964, 976, 1024, 1074, 1090, 1120, 1161, 1168, 1176, 1194, 1227, 1264, 1311, 1319, 1345, 1363, 1403, 1433, 1444, 1471, 1521, 1528, 1547, 1613, 1622, 1648, 1653, 3030, 3137, 3175, 3196, 3254, 3273, 3298, 3488, 3574, 3588, 3635
Zero-point energy: 128.6 kcal/mol
Entropy at 298.15 K (vibrations below 60 cm^-1 counted as 60): 462.7 J/(mol K)
Rotational constants (GHz): 0.856, 0.533, 0.363

CN(C)CC(=N)OCBr, C5H11BrN2O

20
C5H11BrN2O
C -1.4111 2.3023 -0.0145
N -0.6911 1.1192 -0.4539
C 0.4623 1.5016 -1.2571
C -0.2796 0.3147 0.6767
C 0.0091 -1.1048 0.2621
N -0.3285 -1.6860 -0.8034
O 0.7010 -1.7456 1.2462
C 1.0685 -3.0618 0.9789
Br 2.7351 -3.1449 -0.0330
H -0.7945 2.9575 0.6181
H -2.2953 2.0079 0.5476
H -1.7303 2.8724 -0.8847
H 1.1549 2.1452 -0.6952
H 0.1263 2.0413 -2.1404
H 1.0016 0.6131 -1.5797
H 0.6066 0.7171 1.1886
H -1.0860 0.2859 1.4120
H -0.8501 -1.0199 -1.3697
H 1.2708 -3.5408 1.9265
H 0.3301 -3.5744 0.3750

Harmonic vibrations (cm^-1): 36, 55, 95, 117, 168, 258, 270, 278, 328, 376, 398, 413, 489, 564, 647, 673, 878, 890, 930, 983, 1010, 1041, 1072, 1088, 1114, 1127, 1184, 1212, 1291, 1294, 1316, 1322, 1356, 1431, 1447, 1469, 1481, 1489, 1495, 1507, 1512, 1521, 1736, 2956, 2959, 2970, 3073, 3083, 3087, 3129, 3130, 3133, 3219, 3484
Zero-point energy: 105.2 kcal/mol
Entropy at 298.15 K (vibrations below 60 cm^-1 counted as 60): 430.3 J/(mol K)
Rotational constants (GHz): 2.885, 0.433, 0.408

C[C@]1(CO)CC[C@H](OC(=O)c2cn[nH]n2)[C@H](S(C)(=O)=O)S1, C11H17N3O5S2

38
C11H17N3O5S2
C -1.5764 -2.4184 2.0492
C -0.2542 -1.6858 1.8259
C 0.7746 -2.3429 2.7392
O 2.0708 -1.7981 2.5406
C -0.4578 -0.1930 2.0917
C 0.6954 0.7280 1.7084
C 1.0522 0.6701 0.2333
O -0.0575 1.0950 -0.5862
C -0.1855 2.4168 -0.7439
O 0.4714 3.2541 -0.1795
C -1.2475 2.7537 -1.7085
C -1.7013 4.0318 -2.0612
N -2.6567 3.9018 -2.9763
N -2.7377 2.5883 -3.1380
N -1.9273 1.8457 -2.4149
C 1.4233 -0.7326 -0.2138
S 1.9614 -0.7899 -1.9361
C 0.5055 -0.9199 -2.9237
O 2.5808 0.4765 -2.2064
O 2.7100 -2.0016 -2.0940
S 0.1415 -1.9820 0.0667
H -1.4883 -3.4773 1.8047
H -1.8723 -2.3306 3.0957
H -2.3591 -1.9852 1.4299
H 0.4545 -2.1882 3.7767
H 0.7774 -3.4153 2.5320
H 2.7134 -2.4113 2.8996
H -1.3541 0.1159 1.5500
H -0.6705 -0.0712 3.1578
H 0.4323 1.7583 1.9454
H 1.5905 0.4771 2.2744
H 1.8916 1.3313 0.0252
H -1.3830 4.9931 -1.7037
H -3.3865 2.1790 -3.7865
H 2.3298 -1.0300 0.3149
H -0.1728 -0.1039 -2.6940
H 0.0403 -1.8850 -2.7479
H 0.8717 -0.8546 -3.9467

Harmonic vibrations (cm^-1): 25, 38, 50, 60, 74, 76, 109, 119, 130, 174, 181, 191, 198, 218, 231, 240, 253, 260, 261, 278, 310, 341, 358, 366, 384, 397, 428, 470, 504, 512, 545, 565, 578, 607, 661, 686, 698, 725, 777, 792, 797, 843, 857, 898, 905, 919, 942, 976, 984, 986, 990, 1006, 1025, 1035, 1078, 1081, 1107, 1114, 1138, 1145, 1181, 1187, 1192, 1207, 1242, 1257, 1262, 1272, 1295, 1303, 1314, 1357, 1360, 1371, 1374, 1387, 1396, 1410, 1412, 1415, 1455, 1458, 1469, 1476, 1494, 1498, 1504, 1507, 1512, 1562, 1787, 2989, 3024, 3033, 3059, 3062, 3070, 3078, 3090, 3106, 3108, 3128, 3130, 3166, 3188, 3292, 3671, 3860
Zero-point energy: 186.8 kcal/mol
Entropy at 298.15 K (vibrations below 60 cm^-1 counted as 60): 629.7 J/(mol K)
Rotational constants (GHz): 0.395, 0.193, 0.164